A distorted molecule: calculated positions (Å), displacements from the relaxed shape (Å), forces (eV/Å, ±0.009) and work on the way back, half of force times distance (eV); atoms in the order of the SMILES, hydrogens last

CC(=O)OCC(=N)OCc1ccc(C)cc1

atom x y z dx dy dz Fx Fy Fz work
C1 5.905 2.412 1.085 0.128 -0.022 -0.032 -3.272 -1.741 2.017 0.223
C2 4.231 2.154 1.633 -0.100 -0.043 0.204 17.331 -13.784 -26.125 3.235
O3 3.846 2.646 2.413 0.126 -0.030 0.067 -13.610 13.528 23.078 0.287
O4 3.778 1.245 0.536 0.009 -0.125 0.015 1.663 1.770 0.295 0.101
C5 2.455 1.115 0.558 0.074 -0.005 -0.165 -4.981 0.542 6.721 0.740
C6 1.719 0.278 -0.318 -0.202 0.110 0.029 12.577 -3.719 -7.658 1.586
N7 2.594 -0.395 -1.316 -0.010 -0.011 -0.060 -3.636 2.374 3.166 0.090
O8 0.607 -0.116 -0.145 0.003 -0.077 0.053 -8.236 -0.477 1.554 -0.047
C9 -0.054 -1.006 -1.125 -0.069 -0.053 0.020 -2.547 4.951 -1.000 0.053
C10 -1.585 -0.936 -0.944 -0.142 0.110 -0.112 10.931 -10.997 9.584 1.918
C11 -1.933 -1.888 0.144 -0.038 -0.007 -0.046 -1.573 -0.275 1.116 -0.005
C12 -3.349 -1.980 0.579 -0.103 -0.032 0.078 5.562 3.643 -6.512 0.599
C13 -4.224 -1.268 -0.252 -0.042 -0.080 -0.050 0.572 2.472 -0.148 0.107
C14 -5.633 -1.226 0.110 0.007 0.021 -0.048 0.488 -0.140 3.123 0.075
C15 -3.784 -0.353 -1.274 -0.056 0.009 -0.047 2.709 -7.024 6.730 0.266
C16 -2.463 -0.267 -1.412 -0.090 0.022 0.125 -4.855 10.209 -10.965 0.355
H17 6.289 2.856 1.992 0.035 -0.053 0.026 0.662 0.308 -0.333 0.001
H18 5.848 2.983 0.201 0.001 -0.105 -0.047 0.012 0.970 -0.613 0.037
H19 6.309 1.438 0.843 0.038 -0.060 -0.028 0.201 -0.058 0.207 -0.003
H20 1.790 1.999 0.739 -0.025 -0.049 0.071 1.104 0.503 -0.637 0.049
H21 2.245 0.681 1.657 0.031 -0.003 -0.049 -0.214 0.183 -1.802 -0.041
H22 3.544 -0.026 -1.175 -0.026 0.056 0.005 -0.614 0.119 -0.037 -0.011
H23 0.130 -0.646 -2.109 -0.062 -0.070 0.042 0.692 0.629 -0.788 0.060
H24 0.534 -1.792 -0.993 0.017 0.123 0.059 1.249 -4.466 0.409 0.252
H25 -1.111 -2.528 0.702 0.072 -0.048 -0.040 -1.761 1.522 -1.344 0.073
H26 -3.581 -2.604 1.285 0.000 0.000 -0.010 -1.690 -3.234 3.910 0.020
H27 -6.212 -0.882 -0.644 0.049 0.001 0.014 -2.113 0.073 -2.596 0.070
H28 -5.942 -0.547 0.933 -0.096 0.085 -0.102 0.946 -0.055 -0.148 0.040
H29 -5.779 -2.187 0.538 0.166 0.079 0.146 -1.432 -1.008 -0.186 0.172
H30 -4.389 0.222 -1.681 0.049 -0.005 0.109 -5.480 4.944 -3.884 0.358
H31 -2.132 0.488 -2.403 -0.096 0.129 -0.068 -0.684 -1.765 2.866 0.178

Sum of the work: 10.836 eV. Energy above the relaxed shape: 10.724 eV